## Geometry, calculated (gas phase, Å, at the energy minimum)

15
C5H7N3
H 0.24 -1.44 1.84
H 0.56 3.50 -1.29
H -0.38 -3.05 1.51
C -0.13 -2.10 1.05
C 0.98 -2.33 0.12
H -2.15 0.01 -0.52
H 1.64 2.48 -0.47
C -0.12 0.54 -0.06
H 0.84 0.24 0.34
C -1.24 -0.37 -0.06
N 0.69 2.75 -0.64
H -1.22 2.06 -1.01
N 1.85 -2.50 -0.63
C -0.26 1.77 -0.60
N -1.32 -1.56 0.40

Structure: N#CC/N=C\C=C\N

13
C3H5BrN2O2
N 0.48 1.29 0.89
O -2.08 -0.79 -0.37
N -1.42 -0.23 0.48
H 0.01 2.16 0.67
C 0.38 0.06 -1.29
H -0.36 -0.36 -1.95
C 0.94 -0.86 -0.25
C -0.03 0.23 0.13
H 1.04 0.81 -1.70
H 1.94 -0.70 0.10
Br 0.47 -2.70 -0.23
O -1.77 -0.03 1.64
H 0.38 1.12 1.88

Structure: N[C@@]1([N+](=O)[O-])C[C@@H]1Br

23
C9H10FNOS
C -1.31 -0.60 0.92
H 3.32 3.66 0.49
H -1.08 -1.42 -2.35
H 3.38 1.96 1.03
H -2.93 -1.19 2.23
H -0.78 -0.03 1.68
O 2.64 1.90 -1.65
H 2.69 -0.22 -0.45
H 0.70 0.14 -1.76
C 0.51 -0.03 -0.71
F -4.32 -2.55 0.53
C -2.67 -2.01 -1.05
C 1.75 -0.24 0.10
C -2.50 -1.23 1.23
C -0.78 -0.67 -0.37
C -1.47 -1.37 -1.35
S 1.71 2.36 -0.60
C 2.73 2.81 0.80
H 2.09 3.06 1.64
H 1.70 -0.86 0.98
H -3.22 -2.56 -1.80
N 1.01 1.02 0.20
C -3.16 -1.93 0.24

Structure: C[S@@](=O)[N@]1C[C@H]1c1ccc(F)cc1

33
C14H18O
H 0.11 2.27 -3.19
C -1.12 -1.05 1.97
C -2.56 2.53 -2.65
H 0.49 1.80 -0.27
C 0.60 0.28 -2.36
H -1.03 0.99 1.31
C 1.20 -1.42 0.50
C 1.24 1.00 -0.19
C 2.45 1.57 0.50
H 1.09 -0.08 -3.27
H 0.03 -0.55 -1.93
H 2.10 -1.57 -0.08
C -0.54 -2.32 1.94
C -0.56 0.01 1.28
C -1.14 -3.47 2.70
C 0.63 -2.49 1.19
H 1.09 -3.46 1.14
H 2.33 0.54 2.34
H -0.69 -3.54 3.69
C 0.61 -0.16 0.54
C -0.32 1.42 -2.67
H -2.07 3.34 -3.18
H 3.00 2.29 -0.10
H -2.01 0.57 -1.81
H -2.21 -3.34 2.83
H 3.73 1.73 2.16
H -0.96 -4.41 2.19
H -2.03 -0.90 2.54
C 2.86 1.26 1.73
O 1.67 0.65 -1.50
H -3.00 2.94 -1.73
H -3.39 2.18 -3.26
C -1.61 1.43 -2.34

Structure: C=C[C@@H](OC/C=C/C)c1ccc(C)cc1

33
C14H18O
C -0.41 1.65 4.04
H -1.34 2.22 4.06
H -1.23 -4.80 -0.74
H -0.87 0.87 -1.42
H -1.82 -3.37 -1.76
H 1.04 -1.42 -1.22
C 1.45 1.31 -2.75
H -2.37 0.30 2.73
H 0.49 -3.40 0.24
C -0.08 -0.70 0.44
C -1.31 -0.57 1.09
C -0.19 -3.00 -0.50
C -1.13 -3.76 -1.03
C -0.76 0.17 -2.25
H 1.80 1.22 2.51
H -0.41 1.00 4.91
C -1.41 0.20 2.24
C 0.53 0.37 -2.98
H 2.32 1.32 -3.38
C 0.02 -1.55 -0.82
C 1.40 2.39 -1.71
C 1.03 -0.05 0.96
H 0.57 2.26 -1.01
O -0.93 -1.16 -1.79
H 0.72 -0.35 -3.78
H -2.18 -1.07 0.69
H 2.32 2.40 -1.13
C -0.29 0.85 2.77
C 0.92 0.72 2.12
H 0.42 2.35 4.14
H 1.98 -0.13 0.45
H 1.30 3.37 -2.18
H -1.60 0.33 -2.93

Structure: C=C[C@@H](OC/C=C\C)c1ccc(C)cc1

28
C11H12FNO3
O 4.26 -0.80 -0.91
H 0.12 -1.79 -2.40
H 2.26 -2.29 -1.71
C -0.07 -1.16 -1.53
O 1.28 -1.63 1.76
C 2.16 -1.84 -0.72
H -3.39 -0.14 0.43
H 4.72 0.05 -0.88
H -0.00 3.44 0.75
H -1.12 -1.24 -1.28
O 2.51 0.54 -0.52
H -1.68 -1.79 0.72
C -0.99 -1.11 1.23
H -1.08 -1.29 2.30
C -2.03 2.93 0.31
H 0.15 -0.12 -1.79
C -0.40 1.33 0.98
C 2.96 -0.56 -0.69
H 2.59 -2.52 0.01
C -1.35 0.32 0.90
C -2.64 0.64 0.51
N 0.76 -1.63 -0.44
H -4.00 2.21 -0.09
C -0.73 2.65 0.69
F -2.36 4.20 0.02
C 0.44 -1.47 0.88
C -3.00 1.95 0.21
H 0.62 1.10 1.27

Structure: CN(CC(=O)O)C(=O)Cc1ccc(F)cc1